**Calculated conformers (isolated molecules, atoms numbered as in the SMILES, hydrogens last, machine-learned potential, ±0.1 kcal/mol)**

NC(=O)c1ccc(F)nc1:

conformer,shape,ΔE (kcal/mol)
1,H11-N1-C2-O3 160°; N1-C2-C4-C5 163°,0.00
2,H11-N1-C2-O3 158°; N1-C2-C4-C5 -20°,0.90

NS(=O)(=O)[C@H]1CC[C@H](CCO)[C@H]1Nc1nc(C(=O)CBr)n[nH]1:

conformer,shape,ΔE (kcal/mol)
1,H23-N1-S2-O3 -106°; N1-S2-C5-C6 -55°; C7-C8-C9-C10 163°; C8-C9-C10-O11 -61°; C9-C10-O11-H35 82°; hydrogen bond N1-H···N15 2.09 Å; hydrogen bond O11-H···N15 2.12 Å,0.00
2,H23-N1-S2-O3 -90°; N1-S2-C5-C6 162°; C7-C8-C9-C10 170°; C8-C9-C10-O11 70°; C9-C10-O11-H35 -66°,0.47
3,H23-N1-S2-O3 123°; N1-S2-C5-C6 58°; C7-C8-C9-C10 145°; C8-C9-C10-O11 67°; C9-C10-O11-H35 -174°; hydrogen bond N13-H···O11 1.90 Å,0.90
4,H23-N1-S2-O3 125°; N1-S2-C5-C6 67°; C7-C8-C9-C10 -81°; C8-C9-C10-O11 55°; C9-C10-O11-H35 -177°,1.21
5,H23-N1-S2-O3 -10°; N1-S2-C5-C6 69°; C7-C8-C9-C10 69°; C8-C9-C10-O11 -179°; C9-C10-O11-H35 180°,1.34

NS(=O)(=O)[C@H]1CC[C@@H](CCO)[C@H]1Nc1nc(C(=O)CBr)n[nH]1:

conformer,shape,ΔE (kcal/mol)
1,H23-N1-S2-O3 12°; N1-S2-C5-C6 -56°; C7-C8-C9-C10 -164°; C8-C9-C10-O11 -65°; C9-C10-O11-H35 175°; hydrogen bond N1-H···N15 2.15 Å; hydrogen bond N22-H···O11 1.95 Å,0.00
2,H23-N1-S2-O3 48°; N1-S2-C5-C6 70°; C7-C8-C9-C10 52°; C8-C9-C10-O11 70°; C9-C10-O11-H35 -114°; hydrogen bond O11-H···O3 2.00 Å; hydrogen bond N13-H···O11 1.87 Å,1.94
3,H23-N1-S2-O3 -26°; N1-S2-C5-C6 178°; C7-C8-C9-C10 178°; C8-C9-C10-O11 175°; C9-C10-O11-H35 175°,3.14
4,H23-N1-S2-O3 163°; N1-S2-C5-C6 -54°; C7-C8-C9-C10 173°; C8-C9-C10-O11 -80°; C9-C10-O11-H35 72°; hydrogen bond N1-H···O11 1.96 Å; hydrogen bond N13-H···O4 1.90 Å,4.54
5,H23-N1-S2-O3 11°; N1-S2-C5-C6 -52°; C7-C8-C9-C10 -64°; C8-C9-C10-O11 -176°; C9-C10-O11-H35 -178°; hydrogen bond N1-H···N15 2.05 Å,4.84

NS(=O)(=O)[C@H]1CC[C@@H](CCO)[C@@H]1Nc1nc(C(=O)CBr)n[nH]1:

conformer,shape,ΔE (kcal/mol)
1,H23-N1-S2-O3 -7°; N1-S2-C5-C6 66°; C7-C8-C9-C10 -177°; C8-C9-C10-O11 -71°; C9-C10-O11-H35 -69°; hydrogen bond N13-H···O11 2.04 Å,0.00
2,H23-N1-S2-O3 142°; N1-S2-C5-C6 -179°; C7-C8-C9-C10 -176°; C8-C9-C10-O11 -72°; C9-C10-O11-H35 -71°; hydrogen bond N13-H···O11 2.02 Å,0.63
3,H23-N1-S2-O3 -9°; N1-S2-C5-C6 -53°; C7-C8-C9-C10 -176°; C8-C9-C10-O11 60°; C9-C10-O11-H35 64°; hydrogen bond N22-H···O11 1.83 Å,1.69
4,H23-N1-S2-O3 126°; N1-S2-C5-C6 66°; C7-C8-C9-C10 -64°; C8-C9-C10-O11 -62°; C9-C10-O11-H35 85°; hydrogen bond N22-H···O3 1.89 Å,1.97
5,H23-N1-S2-O3 -133°; N1-S2-C5-C6 66°; C7-C8-C9-C10 -64°; C8-C9-C10-O11 -175°; C9-C10-O11-H35 -65°; hydrogen bond N22-H···O4 1.89 Å,2.67